## Computed bond dissociation enthalpies of C[Si](C)(C)CC#Cc1cncnn1 (isolated molecules, 298.15 K, ±2 kJ/mol)

bond: radicals formed, bond dissociation enthalpy (kJ/mol)
C-Si: [CH3] + C[Si](C)CC#Cc1cncnn1, 390
C-Si: C[Si](C)C + [CH2]C#Cc1cncnn1, 340
C-C: [CH2][Si](C)(C)C + [C]#Cc1cncnn1, 536
C-C: [C]#CC[Si](C)(C)C + [c]1cncnn1, 557
C-H: [CH2][Si](C)(C)CC#Cc1cncnn1 + [H], 424
C-H: C[Si](C)(C)[CH]C#Cc1cncnn1 + [H], 363
C-H: C[Si](C)(C)CC#Cc1[c]ncnn1 + [H], 442
C-H: C[Si](C)(C)CC#Cc1cn[c]nn1 + [H], 463